Effects of one substituent, calculated (gas phase, 298.15 K, machine-learned potential, ±2 kJ/mol):

**Addition of bromine to the C=C bond with BrBr**

substituent	molecule	product	reaction enthalpy (kJ/mol)
isopropyl	C=C(C(C)C)C1CO1	CC(C)C(Br)(CBr)C1CO1	-118
ethyl	C=C(CC)C1CO1	CCC(Br)(CBr)C1CO1	-117
propargyl	C#CCC(=C)C1CO1	C#CCC(Br)(CBr)C1CO1	-114
benzyl	C=C(Cc1ccccc1)C1CO1	BrCC(Br)(Cc1ccccc1)C1CO1	-114
trimethylsilyl	C=C(C1CO1)[Si](C)(C)C	C[Si](C)(C)C(Br)(CBr)C1CO1	-114
carboxymethyl	C=C(CC(=O)O)C1CO1	O=C(O)CC(Br)(CBr)C1CO1	-113
silyl	C=C([SiH3])C1CO1	[SiH3]C(Br)(CBr)C1CO1	-111
2-hydroxyethyl	C=C(CCO)C1CO1	OCCC(Br)(CBr)C1CO1	-111
hydroxymethyl	C=C(CO)C1CO1	OCC(Br)(CBr)C1CO1	-111
hydroxy	C=C(O)C1CO1	OC(Br)(CBr)C1CO1	-111
dimethylphosphino	C=C(C1CO1)P(C)C	CP(C)C(Br)(CBr)C1CO1	-111
amino	C=C(N)C1CO1	NC(Br)(CBr)C1CO1	-110
fluoromethyl	C=C(CF)C1CO1	FCC(Br)(CBr)C1CO1	-109
carbamoyl	C=C(C(N)=O)C1CO1	NC(=O)C(Br)(CBr)C1CO1	-108
chloromethyl	C=C(CCl)C1CO1	ClCC(Br)(CBr)C1CO1	-108
fluoro	C=C(F)C1CO1	FC(Br)(CBr)C1CO1	-107
acetoxy	C=C(OC(C)=O)C1CO1	CC(=O)OC(Br)(CBr)C1CO1	-106
methylsulfonyl	C=C(C1CO1)S(C)(=O)=O	CS(=O)(=O)C(Br)(CBr)C1CO1	-105
methylthio	C=C(SC)C1CO1	CSC(Br)(CBr)C1CO1	-105
phenoxy	C=C(Oc1ccccc1)C1CO1	BrCC(Br)(Oc1ccccc1)C1CO1	-104
mercapto	C=C(S)C1CO1	SC(Br)(CBr)C1CO1	-103
phenyl	C=C(c1ccccc1)C1CO1	BrCC(Br)(c1ccccc1)C1CO1	-103
4-chlorophenyl	C=C(c1ccc(Cl)cc1)C1CO1	Clc1ccc(C(Br)(CBr)C2CO2)cc1	-102
4-aminophenyl	C=C(c1ccc(N)cc1)C1CO1	Nc1ccc(C(Br)(CBr)C2CO2)cc1	-101
4-methoxyphenyl	C=C(c1ccc(OC)cc1)C1CO1	COc1ccc(C(Br)(CBr)C2CO2)cc1	-100
4-methylphenyl	C=C(c1ccc(C)cc1)C1CO1	Cc1ccc(C(Br)(CBr)C2CO2)cc1	-99
4-fluorophenyl	C=C(c1ccc(F)cc1)C1CO1	Fc1ccc(C(Br)(CBr)C2CO2)cc1	-98
tert-butyl	C=C(C1CO1)C(C)(C)C	CC(C)(C)C(Br)(CBr)C1CO1	-97
4-(trifluoromethyl)phenyl	C=C(c1ccc(C(F)(F)F)cc1)C1CO1	FC(F)(F)c1ccc(C(Br)(CBr)C2CO2)cc1	-97
2-furyl	C=C(c1ccco1)C1CO1	BrCC(Br)(c1ccco1)C1CO1	-96
4-nitrophenyl	C=C(c1ccc([N+](=O)[O-])cc1)C1CO1	O=[N+]([O-])c1ccc(C(Br)(CBr)C2CO2)cc1	-95
chloro	C=C(Cl)C1CO1	ClC(Br)(CBr)C1CO1	-95
acetamido	C=C(NC(C)=O)C1CO1	CC(=O)NC(Br)(CBr)C1CO1	-95
dihydroxyboryl	C=C(B(O)O)C1CO1	OB(O)C(Br)(CBr)C1CO1	-94
methoxycarbonyl	C=C(C(=O)OC)C1CO1	COC(=O)C(Br)(CBr)C1CO1	-93
formyl	C=C(C=O)C1CO1	O=CC(Br)(CBr)C1CO1	-91
ethynyl	C#CC(=C)C1CO1	C#CC(Br)(CBr)C1CO1	-91
nitro	C=C(C1CO1)[N+](=O)[O-]	O=[N+]([O-])C(Br)(CBr)C1CO1	-84
cyano	C=C(C#N)C1CO1	N#CC(Br)(CBr)C1CO1	-84
carboxy	C=C(C(=O)O)C1CO1	O=C(O)C(Br)(CBr)C1CO1	-84

**Bond dissociation enthalpy**

substituent	molecule	product	bond dissociation enthalpy (kJ/mol)
H	methylsulfonylbenzene (CS(=O)(=O)c1ccccc1)	CS(=O)(=O)c1[c]cccc1 + [H]	479
aminomethyl	CS(=O)(=O)c1cccc(CN)c1	CS(=O)(=O)c1[c]ccc(CN)c1 + [H]	479
carboxy	CS(=O)(=O)c1cccc(C(=O)O)c1	CS(=O)(=O)c1[c]ccc(C(=O)O)c1 + [H]	480
cyclobutyl	CS(=O)(=O)c1cccc(C2CCC2)c1	CS(=O)(=O)c1[c]ccc(C2CCC2)c1 + [H]	480
chloromethyl	CS(=O)(=O)c1cccc(CCl)c1	CS(=O)(=O)c1[c]ccc(CCl)c1 + [H]	480
4-methoxyphenyl	COc1ccc(-c2cccc(S(C)(=O)=O)c2)cc1	COc1ccc(-c2cc[c]c(S(C)(=O)=O)c2)cc1 + [H]	480
ethynyl	C#Cc1cccc(S(C)(=O)=O)c1	C#Cc1cc[c]c(S(C)(=O)=O)c1 + [H]	480
benzyl	CS(=O)(=O)c1cccc(Cc2ccccc2)c1	CS(=O)(=O)c1[c]ccc(Cc2ccccc2)c1 + [H]	481
trifluoromethyl	CS(=O)(=O)c1cccc(C(F)(F)F)c1	CS(=O)(=O)c1[c]ccc(C(F)(F)F)c1 + [H]	481
cyano	CS(=O)(=O)c1cccc(C#N)c1	CS(=O)(=O)c1[c]ccc(C#N)c1 + [H]	481
bromo	CS(=O)(=O)c1cccc(Br)c1	CS(=O)(=O)c1[c]ccc(Br)c1 + [H]	482
methoxy	COc1cccc(S(C)(=O)=O)c1	COc1cc[c]c(S(C)(=O)=O)c1 + [H]	483
hydroxy	CS(=O)(=O)c1cccc(O)c1	CS(=O)(=O)c1[c]ccc(O)c1 + [H]	483

substituent	molecule	product	bond dissociation enthalpy (kJ/mol)
dimethylamino	Cc1cccc(NCN(C)C)c1	Cc1[c]ccc(NCN(C)C)c1 + [H]	475
aminomethyl	Cc1cccc(NCCN)c1	Cc1[c]ccc(NCCN)c1 + [H]	475
acetamido	CC(=O)NCNc1cccc(C)c1	CC(=O)NCNc1cc[c]c(C)c1 + [H]	475
benzyl	Cc1cccc(NCCc2ccccc2)c1	Cc1[c]ccc(NCCc2ccccc2)c1 + [H]	475
methyl	CCNc1cccc(C)c1	CCNc1cc[c]c(C)c1 + [H]	475
methoxy	COCNc1cccc(C)c1	COCNc1cc[c]c(C)c1 + [H]	475
fluoro	Cc1cccc(NCF)c1	Cc1[c]ccc(NCF)c1 + [H]	475
ethynyl	C#CCNc1cccc(C)c1	C#CCNc1cc[c]c(C)c1 + [H]	475
isopropyl	Cc1cccc(NCC(C)C)c1	Cc1[c]ccc(NCC(C)C)c1 + [H]	475
cyclopropyl	Cc1cccc(NCC2CC2)c1	Cc1[c]ccc(NCC2CC2)c1 + [H]	475
phenyl	Cc1cccc(NCc2ccccc2)c1	Cc1[c]ccc(NCc2ccccc2)c1 + [H]	475
methylthio	CSCNc1cccc(C)c1	CSCNc1cc[c]c(C)c1 + [H]	475
methoxycarbonyl	COC(=O)CNc1cccc(C)c1	COC(=O)CNc1cc[c]c(C)c1 + [H]	475
bromo	Cc1cccc(NCBr)c1	Cc1[c]ccc(NCBr)c1 + [H]	475
acetoxy	CC(=O)OCNc1cccc(C)c1	CC(=O)OCNc1cc[c]c(C)c1 + [H]	475
H	CNc1cccc(C)c1	CNc1cc[c]c(C)c1 + [H]	475
tert-butyl	Cc1cccc(NCC(C)(C)C)c1	Cc1[c]ccc(NCC(C)(C)C)c1 + [H]	475
chloro	Cc1cccc(NCCl)c1	Cc1[c]ccc(NCCl)c1 + [H]	475
ethyl	CCCNc1cccc(C)c1	CCCNc1cc[c]c(C)c1 + [H]	475
vinyl	C=CCNc1cccc(C)c1	C=CCNc1cc[c]c(C)c1 + [H]	475
formyl	Cc1cccc(NCC=O)c1	Cc1[c]ccc(NCC=O)c1 + [H]	475
acetyl	CC(=O)CNc1cccc(C)c1	CC(=O)CNc1cc[c]c(C)c1 + [H]	475
hydroxymethyl	Cc1cccc(NCCO)c1	Cc1[c]ccc(NCCO)c1 + [H]	475
amino	Cc1cccc(NCN)c1	Cc1[c]ccc(NCN)c1 + [H]	475
mercapto	Cc1cccc(NCS)c1	Cc1[c]ccc(NCS)c1 + [H]	475
carboxy	Cc1cccc(NCC(=O)O)c1	Cc1[c]ccc(NCC(=O)O)c1 + [H]	475
methylsulfonyl	Cc1cccc(NCS(C)(=O)=O)c1	Cc1[c]ccc(NCS(C)(=O)=O)c1 + [H]	475
hydroxy	Cc1cccc(NCO)c1	Cc1[c]ccc(NCO)c1 + [H]	476
cyano	Cc1cccc(NCC#N)c1	Cc1[c]ccc(NCC#N)c1 + [H]	476
carbamoyl	Cc1cccc(NCC(N)=O)c1	Cc1[c]ccc(NCC(N)=O)c1 + [H]	476
nitro	Cc1cccc(NC[N+](=O)[O-])c1	Cc1[c]ccc(NC[N+](=O)[O-])c1 + [H]	476
trifluoromethyl	Cc1cccc(NCC(F)(F)F)c1	Cc1[c]ccc(NCC(F)(F)F)c1 + [H]	476